Computed effects of one substituent (isolated molecules, 298.15 K, ±0.02 eV)

Addition of water to the C≡N bond with O

substituent: molecule, product, reaction enthalpy (eV)
- H: CC(=O)C(C)(N)C#N, CC(=O)C(C)(N)C(N)=O, -1.037
- ethynyl: C#CCC(N)(C#N)C(C)=O, C#CCC(N)(C(C)=O)C(N)=O, -1.030
- 2-furyl: CC(=O)C(N)(C#N)Cc1ccco1, CC(=O)C(N)(Cc1ccco1)C(N)=O, -1.054
- methylthio: CSCC(N)(C#N)C(C)=O, CSCC(N)(C(C)=O)C(N)=O, -1.098
- benzyl: CC(=O)C(N)(C#N)CCc1ccccc1, CC(=O)C(N)(CCc1ccccc1)C(N)=O, -0.989

Bond dissociation enthalpy

substituent: molecule, product, bond dissociation enthalpy (eV)
- mercapto: O=C(O)c1ccc(S)s1, O=C(O)c1c[c]c(S)s1 + [H], 5.059
- dimethylamino: CN(C)c1ccc(C(=O)O)s1, CN(C)c1[c]cc(C(=O)O)s1 + [H], 5.023
- aminomethyl: NCc1ccc(C(=O)O)s1, NCc1[c]cc(C(=O)O)s1 + [H], 5.013
- H: O=C(O)c1cccs1, O=C(O)c1c[c]cs1 + [H], 5.025
- cyano: N#Cc1ccc(C(=O)O)s1, N#Cc1[c]cc(C(=O)O)s1 + [H], 5.095

substituent: molecule, product, bond dissociation enthalpy (eV)
- methoxy: COCNC(=O)NCC(N)=O, COCNC(=O)N[CH]C(N)=O + [H], 3.655
- cyano: N#CCNC(=O)NCC(N)=O, N#CCNC(=O)N[CH]C(N)=O + [H], 3.666
- acetyl: CC(=O)CNC(=O)NCC(N)=O, CC(=O)CNC(=O)N[CH]C(N)=O + [H], 3.659
- phenyl: NC(=O)CNC(=O)NCc1ccccc1, NC(=O)[CH]NC(=O)NCc1ccccc1 + [H], 3.660
- carbamoyl: NC(=O)CNC(=O)NCC(N)=O, NC(=O)[CH]NC(=O)NCC(N)=O + [H], 3.656